**Calculated enthalpies of isomers of C8H13F (isolated molecules, 298.15 K, ±0.19 kcal/mol)**

isomer: enthalpy above the lowest of these (kcal/mol)
CC[C@@H]1CCC=C[C@H]1F: 0.0
CC[C@@H]1CCC=C[C@@H]1F: 0.1